# Reaction enthalpies from bond strengths, computed (isolated molecules, 298.15 K, bond dissociation enthalpies in kJ/mol, machine-learned potential, ±2 kJ/mol)

C#Cc1ncccc1CC + Cl -> C#Cc1ncccc1C(C)Cl + [H][H]: ΔH 61.7 kJ/mol
  broken: C-H in C#Cc1ncccc1CC 365.8, Cl-H in Cl 431.1
  formed: C-Cl in C#Cc1ncccc1C(C)Cl 299.8, H-H in [H][H] 435.4